Proton affinities of C=Cc1ccc2c(S)c[nH]c2c1 (calculated, isolated molecules, 298.15 K, from a machine-learned potential, ±0.02 eV)

| ion formed | atom | proton affinity (eV) |
| --- | --- | --- |
| C=Cc1ccc2c([SH2+])c[nH]c2c1 | S | 8.526 |